Effects of one substituent (computed, isolated molecules, 298.15 K, from a machine-learned potential, ±0.4 kcal/mol):

Bond dissociation enthalpy

substituent: molecule; product; bond dissociation enthalpy (kcal/mol)
- amino: NC(CCl)CC=O; N[C](CCl)CC=O + [H]; 88.5
- formyl: O=CCC(C=O)CCl; O=CC[C](C=O)CCl + [H]; 89.0
- cyano: N#CC(CCl)CC=O; N#C[C](CCl)CC=O + [H]; 91.3
- nitro: O=CCC(CCl)[N+](=O)[O-]; O=CC[C](CCl)[N+](=O)[O-] + [H]; 95.6
- propargyl: C#CCC(CCl)CC=O; C#CC[C](CCl)CC=O + [H]; 98.0
- H: O=CCCCCl; O=CC[CH]CCl + [H]; 99.2

substituent: molecule; product; bond dissociation enthalpy (kcal/mol)
- amino: NC(=O)CC(=O)Cl; NC(=O)[CH]C(=O)Cl + [H]; 92.4
- cyclopropyl: O=C(Cl)CC(=O)C1CC1; O=C(Cl)[CH]C(=O)C1CC1 + [H]; 92.5
- hydroxy: O=C(O)CC(=O)Cl; O=C(O)[CH]C(=O)Cl + [H]; 94.1
- H: O=CCC(=O)Cl; O=C[CH]C(=O)Cl + [H]; 94.7
- trifluoromethyl: O=C(Cl)CC(=O)C(F)(F)F; O=C(Cl)[CH]C(=O)C(F)(F)F + [H]; 94.9
- 2-thienyl: O=C(Cl)CC(=O)c1cccs1; O=C(Cl)[CH]C(=O)c1cccs1 + [H]; 95.1
- methoxy: COC(=O)CC(=O)Cl; COC(=O)[CH]C(=O)Cl + [H]; 95.9
- methylsulfonyl: CS(=O)(=O)C(=O)CC(=O)Cl; CS(=O)(=O)C(=O)[CH]C(=O)Cl + [H]; 95.9

Condensation of the acid with methylamine with CN

substituent: molecule; product; reaction enthalpy (kcal/mol)
- methoxy: COC(NF)C(=O)O; CNC(=O)C(NF)OC + O; -13.5
- difluoromethyl: O=C(O)C(NF)C(F)F; CNC(=O)C(NF)C(F)F + O; -9.8
- phenyl: O=C(O)C(NF)c1ccccc1; CNC(=O)C(NF)c1ccccc1 + O; -9.1
- dihydroxyboryl: O=C(O)C(NF)B(O)O; CNC(=O)C(NF)B(O)O + O; -9.0
- H: O=C(O)CNF; CNC(=O)CNF + O; -8.2
- cyclobutyl: O=C(O)C(NF)C1CCC1; CNC(=O)C(NF)C1CCC1 + O; -7.9